**Calculated conformers (gas phase, atoms numbered as in the SMILES, hydrogens last, ±0.1 kcal/mol)**

COC(=O)[C@@H]1CCCC[C@H]1N

{"conformer": "1", "shape": "C1-O2-C3-O4 -1°; O2-C3-C5-C6 -73°; C9-C10-N11-H25 -166°; C3 on C5 equatorial; N11 on C10 equatorial", "relative_energy_kcal_per_mol": 0.00}
{"conformer": "2", "shape": "C1-O2-C3-O4 -1°; O2-C3-C5-C6 -77°; C9-C10-N11-H25 -176°; C3 on C5 equatorial; N11 on C10 equatorial", "relative_energy_kcal_per_mol": 0.73}
{"conformer": "3", "shape": "C1-O2-C3-O4 3°; O2-C3-C5-C6 -120°; C9-C10-N11-H25 -62°; C3 on C5 equatorial; N11 on C10 equatorial", "relative_energy_kcal_per_mol": 1.23}
{"conformer": "4", "shape": "C1-O2-C3-O4 0°; O2-C3-C5-C6 98°; C9-C10-N11-H25 -49°; C3 on C5 equatorial; N11 on C10 equatorial", "relative_energy_kcal_per_mol": 1.63}
{"conformer": "5", "shape": "C1-O2-C3-O4 -1°; O2-C3-C5-C6 170°; C9-C10-N11-H25 53°; C3 on C5 axial; N11 on C10 axial", "relative_energy_kcal_per_mol": 3.49}

COC(=O)[C@@H]1CCCC[C@@H]1OC(C)=O

{"conformer": "1", "shape": "C1-O2-C3-O4 2°; O2-C3-C5-C6 -141°; C9-C10-O11-C12 161°; C10-O11-C12-C13 176°; C3 on C5 axial; O11 on C10 equatorial", "relative_energy_kcal_per_mol": 0.00}
{"conformer": "2", "shape": "C1-O2-C3-O4 0°; O2-C3-C5-C6 -30°; C9-C10-O11-C12 85°; C10-O11-C12-C13 175°; C3 on C5 equatorial; O11 on C10 axial", "relative_energy_kcal_per_mol": 0.12}
{"conformer": "3", "shape": "C1-O2-C3-O4 -1°; O2-C3-C5-C6 40°; C9-C10-O11-C12 162°; C10-O11-C12-C13 171°; C3 on C5 axial; O11 on C10 equatorial", "relative_energy_kcal_per_mol": 1.35}
{"conformer": "4", "shape": "C1-O2-C3-O4 2°; O2-C3-C5-C6 -145°; C9-C10-O11-C12 160°; C10-O11-C12-C13 177°", "relative_energy_kcal_per_mol": 5.56}

COC(=O)[C@@H]1CCCC[C@H]1S

{"conformer": "1", "shape": "C1-O2-C3-O4 -1°; O2-C3-C5-C6 -83°; C9-C10-S11-H25 -167°; C3 on C5 equatorial; S11 on C10 equatorial", "relative_energy_kcal_per_mol": 0.00}
{"conformer": "2", "shape": "C1-O2-C3-O4 -3°; O2-C3-C5-C6 75°; C9-C10-S11-H25 63°; C3 on C5 equatorial; S11 on C10 equatorial", "relative_energy_kcal_per_mol": 1.00}
{"conformer": "3", "shape": "C1-O2-C3-O4 2°; O2-C3-C5-C6 -114°; C9-C10-S11-H25 -70°; C3 on C5 equatorial; S11 on C10 equatorial", "relative_energy_kcal_per_mol": 1.47}
{"conformer": "4", "shape": "C1-O2-C3-O4 1°; O2-C3-C5-C6 -50°; C9-C10-S11-H25 58°; C3 on C5 axial; S11 on C10 axial", "relative_energy_kcal_per_mol": 2.33}
{"conformer": "5", "shape": "C1-O2-C3-O4 0°; O2-C3-C5-C6 -51°; C9-C10-S11-H25 -66°; C3 on C5 axial; S11 on C10 axial", "relative_energy_kcal_per_mol": 2.58}